Calculated tautomers (isolated molecules, 298.15 K, from a machine-learned potential, ±0.4 kcal/mol)

| tautomer A | tautomer B | ΔH (A to B) (kcal/mol) | ΔG (A to B) (kcal/mol) |
| --- | --- | --- | --- |
| C#CCC(=C)O | C#CC=C(C)O | -8.6 | -8.6 |
| C#CCC(C)=O | C#CC=C(C)O | 2.5 | 3.3 |
| C#CCC(O)=CCCl | C#CC=C(O)CCCl | -6.3 | -6.3 |
| C#CCC(=O)CCCl | C#CC=C(O)CCCl | 2.7 | 3.5 |
| C#CCC(O)=Cc1ccc(F)cc1 | C#CC=C(O)Cc1ccc(F)cc1 | -4.5 | -4.6 |
| C#CCC(=O)Cc1ccc(F)cc1 | C#CC=C(O)Cc1ccc(F)cc1 | 2.8 | 3.1 |